Geometry, computed (gas phase, Å, at the energy minimum)

CC(=O)[C@@H]1O[C@H](CN)C[C@@H]1F, C7H12FNO2

23
CC(=O)[C@@H]1O[C@H](CN)C[C@@H]1F
H 1.4285 -0.6102 2.3471
C 1.7735 -0.1982 -1.0371
H 1.0774 -0.9665 -1.3761
C -2.2655 0.2811 0.4349
C 1.3519 0.2551 0.3524
H -3.3963 0.4510 -1.3515
H 2.7595 -0.6621 -0.9685
O -3.2175 0.0324 1.1386
H -2.0084 1.5713 -1.2361
C -0.3585 -1.1202 1.2985
H -0.9700 0.7913 2.0397
C -2.3651 0.5621 -1.0329
H -1.7166 -0.1223 -1.5786
O 0.0800 0.9248 0.2513
N 1.8206 0.8594 -2.0337
H 1.6802 -1.7999 1.0612
C -0.8813 0.2877 1.0714
H 2.0742 0.9809 0.7341
H 0.9336 1.3468 -2.0392
H -0.7828 -1.5989 2.1767
H 2.5229 1.5447 -1.7866
C 1.1378 -0.8980 1.3378
F -0.6786 -1.9125 0.1966

Rotational constants (GHz): 1.691, 0.863, 0.712

CC(=O)[C@@H]1O[C@H](CN)C[C@H]1F, C7H12FNO2

23
CC(=O)[C@@H]1O[C@H](CN)C[C@H]1F
C -0.5554 0.8716 -1.1207
F 0.4753 -0.1192 -3.0196
C -0.1384 -1.3281 -0.4594
H 1.8672 -1.3961 -1.3489
H -1.1497 -2.5566 0.9528
H 1.6737 -0.3008 0.0445
C -0.6982 2.1353 1.1488
H 1.4590 1.2239 -1.8990
C -0.3597 2.1530 -0.3120
H -1.6902 1.7144 1.3050
C 1.1933 -0.7072 -0.8461
O 0.0683 3.1338 -0.8780
O -1.0205 -0.2033 -0.3163
H 0.5573 -2.9335 0.7379
C -0.1560 -2.1137 0.8335
H -1.2750 1.0966 -1.9115
C 0.7523 0.4110 -1.7609
H -0.5127 -0.6359 2.1758
H 0.3968 -1.8381 2.7793
H -0.6350 3.1446 1.5422
H 0.0102 1.4863 1.6654
N 0.2419 -1.2719 1.9571
H -0.5043 -1.9660 -1.2699

Rotational constants (GHz): 1.366, 1.008, 0.665

CC(=O)ON1CCO[C@@H](C(C)C)C1, C9H17NO3

30
CC(=O)ON1CCO[C@@H](C(C)C)C1
H -3.6260 1.2345 1.1062
H -0.5111 -1.3135 -0.0236
H 1.4572 1.3833 -2.0142
H 2.6909 -0.7120 -1.6431
O 1.9422 -1.5301 0.6400
H -2.5994 -0.0851 -0.7988
H 3.3479 -2.1881 3.4943
H -0.1614 -0.1427 1.2835
H -2.0376 1.9136 1.4471
C 1.6178 -0.6849 -1.4613
O -0.4125 0.5088 -1.9919
C -0.0391 -0.3537 0.2249
H 1.1772 -1.6488 -1.7421
C 2.8860 -2.4737 2.5559
C -2.1722 0.8555 -0.4387
C 0.9727 0.4318 -2.2582
C 2.2679 -1.2567 1.9303
H -2.3213 0.1821 1.6377
C -0.6638 0.7522 -0.6137
C -2.5555 1.0505 1.0244
H -2.4584 1.8713 -2.3340
C -2.7216 1.9964 -1.2869
H 3.6156 -2.9242 1.8887
O 2.0513 -0.2153 2.4822
H 1.0776 0.2420 -3.3238
N 1.3933 -0.3870 -0.0558
H -3.8070 2.0437 -1.2031
H 2.1059 -3.2085 2.7476
H -2.3175 2.9510 -0.9434
H -0.1991 1.7075 -0.3301

Rotational constants (GHz): 1.369, 0.460, 0.369

C[C@@H]1CCC[C@@H]1C(F)F, C7H12F2

21
C[C@@H]1CCC[C@@H]1C(F)F
H 0.2713 -1.5240 -1.8836
H 0.4948 2.3513 -0.0804
H 0.3451 -0.4152 1.9554
C 1.7804 -0.0224 0.4124
C -0.0971 -1.7068 0.2560
C -0.5370 -1.3489 -1.1751
H -1.9201 0.3478 -1.4676
H -0.2432 0.7291 -1.7815
H -0.9513 -2.0805 0.8225
F -1.4367 2.7874 0.0416
C -0.3872 2.0327 0.4749
H -1.3768 -1.9612 -1.4966
H -1.6284 0.4033 0.8922
H 2.4792 -0.7994 0.7199
H 2.1185 0.9163 0.8498
H 1.8439 0.0663 -0.6734
C -0.9048 0.1525 -1.1324
H 0.6760 -2.4736 0.2830
F -0.1894 2.3524 1.7852
C 0.3690 -0.3826 0.8662
C -0.7064 0.5752 0.3315

Rotational constants (GHz): 2.594, 1.203, 0.959